# Bond dissociation enthalpies, calculated (isolated molecules, 298.15 K, ±0.4 kcal/mol)

## Brc1nccnn1

bond	radicals formed	bond dissociation enthalpy (kcal/mol)
C-Br	bromine atom, [Br] + [c]1nccnn1	77.7
C-H	Brc1n[c]cnn1 + hydrogen atom, [H]	106.1
C-H	Brc1nc[c]nn1 + hydrogen atom, [H]	110.2

## C=C(C)C1CNC1=O

bond	radicals formed	bond dissociation enthalpy (kcal/mol)
C-C	C=[C]C1CNC1=O + methyl radical, [CH3]	100.7
C-C	C=[C]C + O=C1[CH]CN1	99.6
C-H	[CH]=C(C)C1CNC1=O + hydrogen atom, [H]	112.2
C-H	[CH2]C(=C)C1CNC1=O + hydrogen atom, [H]	89.3
C-H	C=C(C)[C]1CNC1=O + hydrogen atom, [H]	85.8
C-H	C=C(C)C1[CH]NC1=O + hydrogen atom, [H]	98.1
N-H	C=C(C)C1C[N]C1=O + hydrogen atom, [H]	108.4

## CC=C=CB(O)O

bond	radicals formed	bond dissociation enthalpy (kcal/mol)
C-C	methyl radical, [CH3] + [CH]=C=CB(O)O	79.2
C-B	[CH]=C=CC + O[B]O	97.9
B-O	CC=C=C[B]O + hydroxyl radical, [OH]	150.6
C-H	[CH2]C=C=CB(O)O + hydrogen atom, [H]	89.4
C-H	C[C]=C=CB(O)O + hydrogen atom, [H]	86.4
C-H	CC=C=[C]B(O)O + hydrogen atom, [H]	85.3
O-H	CC=C=CB([O])O + hydrogen atom, [H]	116.3

## BrCC=CC1CO1

bond	radicals formed	bond dissociation enthalpy (kcal/mol)
C-Br	bromine atom, [Br] + [CH2]C=CC1CO1	55.0
C-C	[CH2]Br + [CH]=CC1CO1	101.7
C-C	[CH]=CCBr + [CH]1CO1	108.3
C-H	Br[CH]C=CC1CO1 + hydrogen atom, [H]	84.5
C-H	BrC[C]=CC1CO1 + hydrogen atom, [H]	107.5
C-H	BrCC=[C]C1CO1 + hydrogen atom, [H]	109.7
C-H	BrCC=C[C]1CO1 + hydrogen atom, [H]	91.6
C-H	BrCC=CC1[CH]O1 + hydrogen atom, [H]	104.9

## COC1CCOC1=O

bond	radicals formed	bond dissociation enthalpy (kcal/mol)
C-O	methyl radical, [CH3] + [O]C1CCOC1=O	84.8
C-O	methoxy radical, C[O] + O=C1[CH]CCO1	79.6
C-H	[CH2]OC1CCOC1=O + hydrogen atom, [H]	97.7
C-H	CO[C]1CCOC1=O + hydrogen atom, [H]	86.6
C-H	COC1[CH]COC1=O + hydrogen atom, [H]	100.5
C-H	COC1C[CH]OC1=O + hydrogen atom, [H]	97.8

## CC(C)Oc1ncns1

bond	radicals formed	bond dissociation enthalpy (kcal/mol)
C-C	methyl radical, [CH3] + C[CH]Oc1ncns1	90.5
C-O	isopropyl radical, C[CH]C + [O]c1ncns1	70.3
C-O	CC(C)[O] + [c]1ncns1	108.2
C-H	[CH2]C(C)Oc1ncns1 + hydrogen atom, [H]	103.3
C-H	C[C](C)Oc1ncns1 + hydrogen atom, [H]	99.6
C-H	CC(C)Oc1n[c]ns1 + hydrogen atom, [H]	112.4